# Proton affinities of CP(C)C1CCCSNC1, calculated (gas phase, 298.15 K, machine-learned potential, ±2 kJ/mol)

ion formed: atom | proton affinity (kJ/mol)
C[PH+](C)C1CCCSNC1: P | 976.9
CP(C)C1CCCS[NH2+]C1: N | 928.2
CP(C)C1CCC[SH+]NC1: S | 868.2